Conformers (computed, gas phase, atoms numbered as in the SMILES, hydrogens last, ±0.1 kcal/mol)

O/N=C\O/N=C/c1cnnc2ccccc12

| conformer | shape | energy above the lowest (kcal/mol) |
| --- | --- | --- |
| 1 | H17-O1-N2-C3 -180°; N2-C3-O4-N5 180°; C3-O4-N5-C6 -179°; N5-C6-C7-C8 180° | 0.00 |
| 2 | H17-O1-N2-C3 -180°; N2-C3-O4-N5 -180°; C3-O4-N5-C6 178°; N5-C6-C7-C8 -19° | 0.95 |
| 3 | H17-O1-N2-C3 -180°; N2-C3-O4-N5 -180°; C3-O4-N5-C6 -180°; N5-C6-C7-C8 0° | 1.03 |

O/N=C\O/N=C\c1cnnc2ccccc12

| conformer | shape | energy above the lowest (kcal/mol) |
| --- | --- | --- |
| 1 | H17-O1-N2-C3 180°; N2-C3-O4-N5 -176°; C3-O4-N5-C6 -177°; N5-C6-C7-C8 -28° | 0.00 |
| 2 | H17-O1-N2-C3 -180°; N2-C3-O4-N5 177°; C3-O4-N5-C6 178°; N5-C6-C7-C8 33° | 0.02 |
| 3 | H17-O1-N2-C3 179°; N2-C3-O4-N5 -175°; C3-O4-N5-C6 -179°; N5-C6-C7-C8 -21° | 0.03 |
| 4 | H17-O1-N2-C3 179°; N2-C3-O4-N5 177°; C3-O4-N5-C6 -180°; N5-C6-C7-C8 -123° | 0.26 |

C=C(C#N)CO/C=C/C(F)(F)F

| conformer | shape | energy above the lowest (kcal/mol) |
| --- | --- | --- |
| 1 | C1-C2-C5-O6 0°; C2-C5-O6-C7 180°; C5-O6-C7-C8 0°; C7-C8-C9-F10 0° | 0.00 |
| 2 | C1-C2-C5-O6 6°; C2-C5-O6-C7 81°; C5-O6-C7-C8 -5°; C7-C8-C9-F10 121° | 0.49 |
| 3 | C1-C2-C5-O6 -118°; C2-C5-O6-C7 -178°; C5-O6-C7-C8 -1°; C7-C8-C9-F10 2° | 0.82 |
| 4 | C1-C2-C5-O6 134°; C2-C5-O6-C7 -74°; C5-O6-C7-C8 -1°; C7-C8-C9-F10 -1° | 1.40 |
| 5 | C1-C2-C5-O6 0°; C2-C5-O6-C7 -179°; C5-O6-C7-C8 176°; C7-C8-C9-F10 0° | 1.94 |

C=C(C#N)CO/C=C\C(F)(F)F

| conformer | shape | energy above the lowest (kcal/mol) |
| --- | --- | --- |
| 1 | C1-C2-C5-O6 -6°; C2-C5-O6-C7 -82°; C5-O6-C7-C8 164°; C7-C8-C9-F10 -176° | 0.00 |
| 2 | C1-C2-C5-O6 1°; C2-C5-O6-C7 -176°; C5-O6-C7-C8 -178°; C7-C8-C9-F10 116° | 1.10 |
| 3 | C1-C2-C5-O6 -109°; C2-C5-O6-C7 -86°; C5-O6-C7-C8 173°; C7-C8-C9-F10 -129° | 2.09 |
| 4 | C1-C2-C5-O6 0°; C2-C5-O6-C7 180°; C5-O6-C7-C8 0°; C7-C8-C9-F10 -61° | 3.02 |

C=CCCO/C=C/c1ccncc1

| conformer | shape | energy above the lowest (kcal/mol) |
| --- | --- | --- |
| 1 | C1-C2-C3-C4 123°; C2-C3-C4-O5 64°; C3-C4-O5-C6 -180°; C4-O5-C6-C7 1°; C6-C7-C8-C9 17° | 0.00 |
| 2 | C1-C2-C3-C4 114°; C2-C3-C4-O5 172°; C3-C4-O5-C6 -179°; C4-O5-C6-C7 -3°; C6-C7-C8-C9 156° | 0.10 |
| 3 | C1-C2-C3-C4 -122°; C2-C3-C4-O5 66°; C3-C4-O5-C6 -179°; C4-O5-C6-C7 1°; C6-C7-C8-C9 -166° | 0.36 |
| 4 | C1-C2-C3-C4 3°; C2-C3-C4-O5 -70°; C3-C4-O5-C6 180°; C4-O5-C6-C7 -1°; C6-C7-C8-C9 -14° | 0.72 |
| 5 | C1-C2-C3-C4 -115°; C2-C3-C4-O5 -177°; C3-C4-O5-C6 -81°; C4-O5-C6-C7 0°; C6-C7-C8-C9 -164° | 1.04 |

COC(=O)[C@H]1CS[C@H]2Oc3oncc3[C@H]21

| conformer | shape | energy above the lowest (kcal/mol) |
| --- | --- | --- |
| 1 | C1-O2-C3-O4 0°; O2-C3-C5-C6 47° | 0.00 |
| 2 | C1-O2-C3-O4 1°; O2-C3-C5-C6 -168° | 0.45 |
| 3 | C1-O2-C3-O4 -6°; O2-C3-C5-C6 153° | 4.51 |